**Vibrations of COc1cc2cc(N)nc(N)c2[nH]1, C8H10N4O, calculated (gas phase, harmonic)**

Harmonic vibrations (cm^-1): 75, 114, 165, 171, 202, 240, 263, 286, 300, 309, 333, 369, 407, 425, 502, 549, 595, 606, 624, 647, 676, 700, 714, 742, 746, 787, 818, 854, 987, 1003, 1073, 1090, 1144, 1150, 1188, 1198, 1212, 1238, 1277, 1355, 1364, 1416, 1470, 1485, 1497, 1501, 1517, 1528, 1608, 1628, 1644, 1654, 1694, 3036, 3108, 3171, 3197, 3269, 3540, 3567, 3645, 3661, 3677
Zero-point energy: 485 kJ/mol
Entropy at 298.15 K (vibrations below 60 cm^-1 counted as 60): 437.1 J/(mol K)
Rotational constants (GHz): 1.769, 0.505, 0.394